# Reaction energies, computed (isolated molecules, 298.15 K, ±3 kJ/mol)

reaction: ΔH (kJ/mol)
CCC1=CC(=O)C=CC1=O + Br (hydrogen bromide) -> CCC1=CC(=O)C(Br)CC1=O: -43.1
COC(=O)C1=CC(=O)C=CC1=O + C#N (hydrogen cyanide) -> COC(=O)C1=CC(O)(C#N)C=CC1=O: -16.4
COCC1=CC(=O)C=CC1=O + C (methane) -> CC1=CC(=O)C=CC1=O + COC (dimethyl ether): 17.1
CS(=O)(=O)C1=CC(=O)C=CC1=O + O (water) -> CS(=O)(=O)C1=CC(O)(O)C=CC1=O: -8.8
C[Si](C)(C)C1=CC(=O)C=CC1=O + Br (hydrogen bromide) -> C[Si](C)(C)C1=CC(=O)C(Br)CC1=O: -43.1
N#CC1=CC(=O)C=CC1=O + [H][H] (hydrogen) -> N#CC1=CC(O)C=CC1=O: -59.6